**Computed effects of one substituent (isolated molecules, 298.15 K, ±2 kJ/mol)**

Bond dissociation enthalpy

substituent: molecule; product; bond dissociation enthalpy (kJ/mol)
dimethylamino: CN(C)c1cncc(C#N)c1; CN(C)c1cn[c]c(C#N)c1 + [H]; 459.0
acetyl: CC(=O)c1cncc(C#N)c1; CC(=O)c1cn[c]c(C#N)c1 + [H]; 455.9
hydroxy: N#Cc1cncc(O)c1; N#Cc1[c]ncc(O)c1 + [H]; 459.6
cyano: N#Cc1cncc(C#N)c1; N#Cc1[c]ncc(C#N)c1 + [H]; 458.1
vinyl: C=Cc1cncc(C#N)c1; C=Cc1cn[c]c(C#N)c1 + [H]; 456.0
nitro: N#Cc1cncc([N+](=O)[O-])c1; N#Cc1[c]ncc([N+](=O)[O-])c1 + [H]; 459.0
ethyl: CCc1cncc(C#N)c1; CCc1cn[c]c(C#N)c1 + [H]; 455.2
carbamoyl: N#Cc1cncc(C(N)=O)c1; N#Cc1[c]ncc(C(N)=O)c1 + [H]; 456.5
ethynyl: C#Cc1cncc(C#N)c1; C#Cc1cn[c]c(C#N)c1 + [H]; 456.7
hydroxymethyl: N#Cc1cncc(CO)c1; N#Cc1[c]ncc(CO)c1 + [H]; 455.3
chloro: N#Cc1cncc(Cl)c1; N#Cc1[c]ncc(Cl)c1 + [H]; 458.5
aminomethyl: N#Cc1cncc(CN)c1; N#Cc1[c]ncc(CN)c1 + [H]; 455.0
fluoro: N#Cc1cncc(F)c1; N#Cc1[c]ncc(F)c1 + [H]; 459.7
methylsulfonyl: CS(=O)(=O)c1cncc(C#N)c1; CS(=O)(=O)c1cn[c]c(C#N)c1 + [H]; 456.9
H: N#Cc1cccnc1; N#Cc1[c]nccc1 + [H]; 454.7
phenyl: N#Cc1cncc(-c2ccccc2)c1; N#Cc1[c]ncc(-c2ccccc2)c1 + [H]; 456.0
methyl: Cc1cncc(C#N)c1; Cc1cn[c]c(C#N)c1 + [H]; 455.0
isopropyl: CC(C)c1cncc(C#N)c1; CC(C)c1cn[c]c(C#N)c1 + [H]; 454.8
methoxy: COc1cncc(C#N)c1; COc1cn[c]c(C#N)c1 + [H]; 459.3
carboxy: N#Cc1cncc(C(=O)O)c1; N#Cc1[c]ncc(C(=O)O)c1 + [H]; 455.9
benzyl: N#Cc1cncc(Cc2ccccc2)c1; N#Cc1[c]ncc(Cc2ccccc2)c1 + [H]; 454.9
acetoxy: CC(=O)Oc1cncc(C#N)c1; CC(=O)Oc1cn[c]c(C#N)c1 + [H]; 458.1
acetamido: CC(=O)Nc1cncc(C#N)c1; CC(=O)Nc1cn[c]c(C#N)c1 + [H]; 459.6
amino: N#Cc1cncc(N)c1; N#Cc1[c]ncc(N)c1 + [H]; 459.4
formyl: N#Cc1cncc(C=O)c1; N#Cc1[c]ncc(C=O)c1 + [H]; 456.3
bromo: N#Cc1cncc(Br)c1; N#Cc1[c]ncc(Br)c1 + [H]; 458.1
tert-butyl: CC(C)(C)c1cncc(C#N)c1; CC(C)(C)c1cn[c]c(C#N)c1 + [H]; 454.7
methoxycarbonyl: COC(=O)c1cncc(C#N)c1; COC(=O)c1cn[c]c(C#N)c1 + [H]; 455.7
cyclopropyl: N#Cc1cncc(C2CC2)c1; N#Cc1[c]ncc(C2CC2)c1 + [H]; 455.9
mercapto: N#Cc1cncc(S)c1; N#Cc1[c]ncc(S)c1 + [H]; 458.2
trifluoromethyl: N#Cc1cncc(C(F)(F)F)c1; N#Cc1[c]ncc(C(F)(F)F)c1 + [H]; 457.4
methylthio: CSc1cncc(C#N)c1; CSc1cn[c]c(C#N)c1 + [H]; 458.1

isopropyl: CC(=O)NCNS(=O)(=O)c1cccc(C(C)C)c1; CC(=O)NCN[S](=O)=O + CC(C)c1c[c]ccc1; 365.5
carboxy: CC(=O)NCNS(=O)(=O)c1cccc(C(=O)O)c1; CC(=O)NCN[S](=O)=O + O=C(O)c1c[c]ccc1; 359.9
nitro: CC(=O)NCNS(=O)(=O)c1cccc([N+](=O)[O-])c1; CC(=O)NCN[S](=O)=O + O=[N+]([O-])c1c[c]ccc1; 353.0
methoxy: COc1cccc(S(=O)(=O)NCNC(C)=O)c1; COc1c[c]ccc1 + CC(=O)NCN[S](=O)=O; 362.0
hydroxymethyl: CC(=O)NCNS(=O)(=O)c1cccc(CO)c1; CC(=O)NCN[S](=O)=O + OCc1c[c]ccc1; 357.9
dimethylamino: CC(=O)NCNS(=O)(=O)c1cccc(N(C)C)c1; CC(=O)NCN[S](=O)=O + CN(C)c1c[c]ccc1; 370.3
aminomethyl: CC(=O)NCNS(=O)(=O)c1cccc(CN)c1; CC(=O)NCN[S](=O)=O + NCc1c[c]ccc1; 368.1
H: CC(=O)NCNS(=O)(=O)c1ccccc1; CC(=O)NCN[S](=O)=O + [c]1ccccc1; 356.4
amino: CC(=O)NCNS(=O)(=O)c1cccc(N)c1; CC(=O)NCN[S](=O)=O + Nc1c[c]ccc1; 364.5
mercapto: CC(=O)NCNS(=O)(=O)c1cccc(S)c1; CC(=O)NCN[S](=O)=O + Sc1c[c]ccc1; 360.8
cyano: CC(=O)NCNS(=O)(=O)c1cccc(C#N)c1; CC(=O)NCN[S](=O)=O + N#Cc1c[c]ccc1; 354.2
chloro: CC(=O)NCNS(=O)(=O)c1cccc(Cl)c1; CC(=O)NCN[S](=O)=O + Clc1c[c]ccc1; 358.4
cyclopropyl: CC(=O)NCNS(=O)(=O)c1cccc(C2CC2)c1; CC(=O)NCN[S](=O)=O + [c]1cccc(C2CC2)c1; 363.9
hydroxy: CC(=O)NCNS(=O)(=O)c1cccc(O)c1; CC(=O)NCN[S](=O)=O + Oc1c[c]ccc1; 360.2
acetyl: CC(=O)NCNS(=O)(=O)c1cccc(C(C)=O)c1; CC(=O)NCN[S](=O)=O + CC(=O)c1c[c]ccc1; 355.9
bromo: CC(=O)NCNS(=O)(=O)c1cccc(Br)c1; CC(=O)NCN[S](=O)=O + Brc1c[c]ccc1; 358.1
methylthio: CSc1cccc(S(=O)(=O)NCNC(C)=O)c1; CSc1c[c]ccc1 + CC(=O)NCN[S](=O)=O; 369.6
fluoro: CC(=O)NCNS(=O)(=O)c1cccc(F)c1; CC(=O)NCN[S](=O)=O + Fc1c[c]ccc1; 357.6
ethynyl: C#Cc1cccc(S(=O)(=O)NCNC(C)=O)c1; C#Cc1c[c]ccc1 + CC(=O)NCN[S](=O)=O; 360.5
carbamoyl: CC(=O)NCNS(=O)(=O)c1cccc(C(N)=O)c1; CC(=O)NCN[S](=O)=O + NC(=O)c1c[c]ccc1; 368.0
methyl: CC(=O)NCNS(=O)(=O)c1cccc(C)c1; CC(=O)NCN[S](=O)=O + Cc1c[c]ccc1; 357.4
ethyl: CCc1cccc(S(=O)(=O)NCNC(C)=O)c1; CCc1c[c]ccc1 + CC(=O)NCN[S](=O)=O; 363.2
formyl: CC(=O)NCNS(=O)(=O)c1cccc(C=O)c1; CC(=O)NCN[S](=O)=O + O=Cc1c[c]ccc1; 358.2
vinyl: C=Cc1cccc(S(=O)(=O)NCNC(C)=O)c1; C=Cc1c[c]ccc1 + CC(=O)NCN[S](=O)=O; 362.8

Proton affinity

substituent: molecule; product; proton affinity (kJ/mol)
allyl: C=CCCC(=O)C(O)CC#N; C=CCCC(=[OH+])C(O)CC#N; 813.7
H: CC(=O)C(O)CC#N; CC(=[OH+])C(O)CC#N; 798.6
difluoromethyl: N#CCC(O)C(=O)CC(F)F; N#CCC(O)C(=[OH+])CC(F)F; 782.5
nitro: N#CCC(O)C(=O)C[N+](=O)[O-]; N#CCC(O)C(=[OH+])C[N+](=O)[O-]; 750.2
4-chlorophenyl: N#CCC(O)C(=O)Cc1ccc(Cl)cc1; N#CCC(O)C(=[OH+])Cc1ccc(Cl)cc1; 806.6
4-methoxyphenyl: COc1ccc(CC(=O)C(O)CC#N)cc1; COc1ccc(CC(=[OH+])C(O)CC#N)cc1; 831.7